Acidities, computed (gas phase, 298.15 K, ±0.5 kcal/mol)

CC(C)CS(N)(=O)=O:

ion formed: atom; deprotonation enthalpy (kcal/mol)
- CC(C)CS([NH-])(=O)=O: N; 345.3
- CC(C)[CH-]S(N)(=O)=O: C; 368.7

CC1CNc2ocnc21:

- CC1C[N-]c2ocnc21: N; 357.4

C#CCCCCN(C)C:

- [C-]#CCCCCN(C)C: C; 378.6